Conformers, computed (gas phase, atoms numbered as in the SMILES, hydrogens last, machine-learned potential, ±0.004 eV)

**C#C[C@@H]1CNCC[C@@H]2[C@H]1CCC[C@H]2C(=O)OC**

conformer: shape | energy above the lowest (eV)
1: C12-C13-C14-O15 80°; C13-C14-O16-C17 176°; C7 on C8 equatorial; C3 on C9 axial; C14 on C13 equatorial | 0.000
2: C12-C13-C14-O15 -111°; C13-C14-O16-C17 -179°; C7 on C8 equatorial; C3 on C9 axial; C14 on C13 equatorial | 0.020
3: C12-C13-C14-O15 79°; C13-C14-O16-C17 177°; C7 on C8 equatorial; C3 on C9 axial; C14 on C13 equatorial | 0.066
4: C12-C13-C14-O15 -4°; C13-C14-O16-C17 180°; C7 on C8 axial; C3 on C9 equatorial; C14 on C13 axial | 0.132

**C#C[C@@H]1CNCC[C@H]2[C@@H]1CCC[C@@H]2C(=O)OC**

1: C12-C13-C14-O15 -77°; C13-C14-O16-C17 -178°; C7 on C8 equatorial; C3 on C9 axial; C14 on C13 equatorial | 0.000
2: C12-C13-C14-O15 111°; C13-C14-O16-C17 180°; C7 on C8 equatorial; C3 on C9 axial; C14 on C13 equatorial | 0.030
3: C12-C13-C14-O15 -140°; C13-C14-O16-C17 178°; C7 on C8 axial; C3 on C9 equatorial; C14 on C13 axial | 0.041
4: C12-C13-C14-O15 -83°; C13-C14-O16-C17 -177°; C7 on C8 equatorial; C3 on C9 axial; C14 on C13 equatorial | 0.121
5: C12-C13-C14-O15 113°; C13-C14-O16-C17 179°; C7 on C8 equatorial; C3 on C9 axial; C14 on C13 equatorial | 0.157

**CO[C@H]1C=C[C@@H](C(=O)O)C=C1**

1: C1-O2-C3-C4 -63°; C5-C6-C7-O8 115°; C6-C7-O9-H19 179° | 0.000
2: C1-O2-C3-C4 66°; C5-C6-C7-O8 -113°; C6-C7-O9-H19 0°; hydrogen bond O9-H···O2 1.85 Å | 0.035
3: C1-O2-C3-C4 78°; C5-C6-C7-O8 0°; C6-C7-O9-H19 180° | 0.060
4: C1-O2-C3-C4 79°; C5-C6-C7-O8 129°; C6-C7-O9-H19 -179° | 0.063
5: C1-O2-C3-C4 -63°; C5-C6-C7-O8 -117°; C6-C7-O9-H19 0° | 0.137

**Cl/C=C/C1CCC1**

conformer: shape; energy above the lowest (eV)
1: C2-C3-C4-C5 -128°; 0.000
2: C2-C3-C4-C5 131°; 0.045
3: C2-C3-C4-C5 53°; 0.100

**O=C(CCO)C(=O)c1ccc(F)cc1**

conformer: shape | energy above the lowest (eV)
1: O1-C2-C3-C4 -5°; C2-C3-C4-O5 63°; C3-C4-O5-H19 -70°; O1-C2-C6-O7 136°; C2-C6-C8-C9 174°; hydrogen bond O5-H···O1 2.21 Å | 0.000
2: O1-C2-C3-C4 -87°; C2-C3-C4-O5 -82°; C3-C4-O5-H19 46°; O1-C2-C6-O7 129°; C2-C6-C8-C9 177°; hydrogen bond O5-H···O7 1.93 Å | 0.043
3: O1-C2-C3-C4 138°; C2-C3-C4-O5 -48°; C3-C4-O5-H19 175°; O1-C2-C6-O7 135°; C2-C6-C8-C9 -12° | 0.048
4: O1-C2-C3-C4 145°; C2-C3-C4-O5 -60°; C3-C4-O5-H19 77°; O1-C2-C6-O7 -115°; C2-C6-C8-C9 179°; hydrogen bond O5-H···O7 2.04 Å | 0.061
5: O1-C2-C3-C4 32°; C2-C3-C4-O5 68°; C3-C4-O5-H19 -171°; O1-C2-C6-O7 137°; C2-C6-C8-C9 -10° | 0.077

**N#CCc1cc(-c2ccc(Cl)cc2)no1**

1: C2-C3-C4-C5 1°; C5-C6-C7-C8 -174° | 0.000
2: C2-C3-C4-C5 -105°; C5-C6-C7-C8 -170° | 0.067